Conformers, computed (gas phase, atoms numbered as in the SMILES, hydrogens last, machine-learned potential, ±0.004 eV)

**CCOc1cc([Si](C)(C)C)c(S[C@@H](C)c2nc(NC)no2)cc1O**

conformer,shape,ΔE (eV)
1,C1-C2-O3-C4 180°; C2-O3-C4-C5 0°; C5-C6-Si7-C8 -119°; C6-C11-S12-C13 121°; C11-S12-C13-C14 165°,0.000
2,C1-C2-O3-C4 179°; C2-O3-C4-C5 1°; C5-C6-Si7-C8 -117°; C6-C11-S12-C13 121°; C11-S12-C13-C14 177°,0.005
3,C1-C2-O3-C4 179°; C2-O3-C4-C5 1°; C5-C6-Si7-C8 5°; C6-C11-S12-C13 92°; C11-S12-C13-C14 76°,0.077
4,C1-C2-O3-C4 -179°; C2-O3-C4-C5 -1°; C5-C6-Si7-C8 3°; C6-C11-S12-C13 110°; C11-S12-C13-C14 -64°,0.088
5,C1-C2-O3-C4 78°; C2-O3-C4-C5 3°; C5-C6-Si7-C8 118°; C6-C11-S12-C13 -122°; C11-S12-C13-C14 59°,0.118

**CCOc1cc2c(C=O)c(C)oc2cc1NC(=O)c1ncco1**

conformer,shape,ΔE (eV)
1,C1-C2-O3-C4 -180°; C2-O3-C4-C5 0°; C6-C7-C8-O9 0°; C14-C15-N16-C17 -1°; C15-N16-C17-O18 1°,0.000
2,C1-C2-O3-C4 78°; C2-O3-C4-C5 4°; C6-C7-C8-O9 0°; C14-C15-N16-C17 -2°; C15-N16-C17-O18 0°,0.050
3,C1-C2-O3-C4 -180°; C2-O3-C4-C5 0°; C6-C7-C8-O9 0°; C14-C15-N16-C17 2°; C15-N16-C17-O18 -1°,0.148

**CCOc1cc2c([nH]1)[C@@](Br)(N(CCO)C(=O)CB(O)O)CC2**

conformer,shape,ΔE (eV)
1,C1-C2-O3-C4 -178°; C2-O3-C4-C5 -3°; C7-C9-N11-C12 -36°; C9-N11-C12-C13 93°; N11-C12-C13-O14 64°; hydrogen bond O19-H···O16 2.06 Å,0.000
2,C1-C2-O3-C4 80°; C2-O3-C4-C5 2°; C7-C9-N11-C12 0°; C9-N11-C12-C13 97°; N11-C12-C13-O14 -63°; hydrogen bond O19-H···O16 1.79 Å,0.186
3,C1-C2-O3-C4 -76°; C2-O3-C4-C5 97°; C7-C9-N11-C12 -35°; C9-N11-C12-C13 89°; N11-C12-C13-O14 67°; hydrogen bond O20-H···O14 1.86 Å,0.271
4,C1-C2-O3-C4 80°; C2-O3-C4-C5 2°; C7-C9-N11-C12 -26°; C9-N11-C12-C13 84°; N11-C12-C13-O14 -174°,0.433

**CCOc1cc2cc(Br)ccc2c(Cl)c1CN**

conformer,shape,ΔE (eV)
1,C1-C2-O3-C4 179°; C2-O3-C4-C5 1°; C13-C15-C16-N17 101°; C15-C16-N17-H29 -59°,0.000
2,C1-C2-O3-C4 79°; C2-O3-C4-C5 3°; C13-C15-C16-N17 100°; C15-C16-N17-H29 -59°,0.055
3,C1-C2-O3-C4 -80°; C2-O3-C4-C5 -2°; C13-C15-C16-N17 99°; C15-C16-N17-H29 58°,0.057
4,C1-C2-O3-C4 -179°; C2-O3-C4-C5 0°; C13-C15-C16-N17 105°; C15-C16-N17-H29 72°,0.062

**CCOc1cc2cc(C)ccc2[nH]1**

conformer,shape,ΔE (eV)
1,C1-C2-O3-C4 -180°; C2-O3-C4-C5 1°,0.000
2,C1-C2-O3-C4 -79°; C2-O3-C4-C5 -5°,0.036
3,C1-C2-O3-C4 79°; C2-O3-C4-C5 4°,0.039
4,C1-C2-O3-C4 77°; C2-O3-C4-C5 -96°,0.162

**CCOc1cc2ccc3cnncc3c2nc1OC**

conformer,shape,ΔE (eV)
1,C1-C2-O3-C4 -180°; C2-O3-C4-C5 0°; N16-C17-O18-C19 0°,0.000
2,C1-C2-O3-C4 -78°; C2-O3-C4-C5 -4°; N16-C17-O18-C19 0°,0.056
3,C1-C2-O3-C4 -72°; C2-O3-C4-C5 114°; N16-C17-O18-C19 1°,0.113
4,C1-C2-O3-C4 -152°; C2-O3-C4-C5 131°; N16-C17-O18-C19 0°,0.115